## Tautomers, computed (isolated molecules, 298.15 K, machine-learned potential, ±1.7 kJ/mol)

| tautomer A | tautomer B | ΔH (A to B) (kJ/mol) | ΔG (A to B) (kJ/mol) | B at equilibrium (%) |
| --- | --- | --- | --- | --- |
| CC(=O)c1sncc1N | CC(=O)C1SN=CC1=N | 96.1 | 95.3 | <1 |
| CC(=O)c1sncc1N | C=C(O)C1SN=CC1=N | 139.7 | 143.1 | <1 |
| CC(=O)c1sncc1N | C=C(O)c1sncc1N | 66.2 | 68.4 | <1 |
| CC(=O)c1sncc1N | CC(O)=C1SN=CC1=N | 65.0 | 67.8 | <1 |